## Conformers, computed (gas phase, atoms numbered as in the SMILES, hydrogens last, ±0.4 kJ/mol)

### CN(C)[C@@]1([C@@H](O)S(C)(=O)=O)C[C@@H]2[C@@H](NO)CNC[C@H]21

| conformer | shape | ΔE (kJ/mol) |
| --- | --- | --- |
| 1 | C1-N2-C4-C5 65°; N2-C4-C5-O6 92°; C4-C5-O6-H27 55°; C4-C5-S7-C8 177°; C12-C13-N14-O15 -72°; C11 on C12 equatorial; N14 on C13 equatorial; C4 on C19 equatorial | 0.0 |
| 2 | C1-N2-C4-C5 130°; N2-C4-C5-O6 177°; C4-C5-O6-H27 156°; C4-C5-S7-C8 91°; C12-C13-N14-O15 -169°; C11 on C12 equatorial; N14 on C13 equatorial; C4 on C19 equatorial; hydrogen bond O6-H···O9 2.05 Å | 9.9 |
| 3 | C1-N2-C4-C5 56°; N2-C4-C5-O6 -67°; C4-C5-O6-H27 75°; C4-C5-S7-C8 161°; C12-C13-N14-O15 65°; C11 on C12 equatorial; N14 on C13 equatorial; C4 on C19 equatorial | 10.9 |
| 4 | C1-N2-C4-C5 130°; N2-C4-C5-O6 177°; C4-C5-O6-H27 157°; C4-C5-S7-C8 91°; C12-C13-N14-O15 46°; C11 on C12 equatorial; N14 on C13 equatorial; C4 on C19 equatorial; hydrogen bond O6-H···O10 2.05 Å | 12.4 |
| 5 | C1-N2-C4-C5 60°; N2-C4-C5-O6 76°; C4-C5-O6-H27 171°; C4-C5-S7-C8 82°; C12-C13-N14-O15 -56°; C11 on C12 equatorial; N14 on C13 equatorial; C4 on C19 equatorial; hydrogen bond O6-H···O9 2.14 Å | 14.7 |

### CN(C)[C@@]1([C@@H](O)S(C)(=O)=O)C[C@H]2[C@H]1CNC[C@H]2NO

| conformer | shape | ΔE (kJ/mol) |
| --- | --- | --- |
| 1 | C1-N2-C4-C5 65°; N2-C4-C5-O6 96°; C4-C5-O6-H27 57°; C4-C5-S7-C8 175°; C16-C17-N18-O19 -64°; C11 on C12 equatorial; C4 on C13 equatorial; N18 on C17 axial | 0.0 |
| 2 | C1-N2-C4-C5 -66°; N2-C4-C5-O6 83°; C4-C5-O6-H27 -177°; C4-C5-S7-C8 -62°; C16-C17-N18-O19 167°; C11 on C12 equatorial; C4 on C13 equatorial; N18 on C17 axial; hydrogen bond O6-H···O9 2.29 Å | 1.3 |
| 3 | C1-N2-C4-C5 66°; N2-C4-C5-O6 87°; C4-C5-O6-H27 -139°; C4-C5-S7-C8 -173°; C16-C17-N18-O19 42°; C11 on C12 equatorial; C4 on C13 equatorial; N18 on C17 axial; hydrogen bond O19-H···O10 2.12 Å | 14.8 |
| 4 | C1-N2-C4-C5 -67°; N2-C4-C5-O6 87°; C4-C5-O6-H27 55°; C4-C5-S7-C8 178°; C16-C17-N18-O19 -162° | 20.6 |

### C1CS[C@@H]2NCNCC[C@H]2C1

| conformer | shape | ΔE (kJ/mol) |
| --- | --- | --- |
| 1 | N5 on C4 equatorial; C9 on C10 equatorial | 0.0 |
| 2 | differs in other angles | 8.2 |
| 3 | N5 on C4 equatorial; C9 on C10 equatorial | 10.5 |
| 4 | N5 on C4 equatorial; C9 on C10 equatorial | 14.1 |
| 5 | differs in other angles | 22.4 |

### O=C[C@@H]1CC[C@H](c2ccc(F)cc2)C1

| conformer | shape | ΔE (kJ/mol) |
| --- | --- | --- |
| 1 | O1-C2-C3-C4 107°; C5-C6-C7-C8 111° | 0.0 |
| 2 | O1-C2-C3-C4 0°; C5-C6-C7-C8 124° | 5.1 |
| 3 | O1-C2-C3-C4 117°; C5-C6-C7-C8 77° | 5.9 |
| 4 | O1-C2-C3-C4 -5°; C5-C6-C7-C8 -175° | 7.6 |

### C=C(C)[C@@]1(NC(C)=O)Sc2ccccc2[C@@H](O)[C@@H]1OC

| conformer | shape | ΔE (kJ/mol) |
| --- | --- | --- |
| 1 | C1-C2-C4-N5 13°; C2-C4-N5-C6 69°; C4-N5-C6-C7 -174°; C15-C16-O17-H35 167°; C16-C18-O19-C20 128°; hydrogen bond N5-H···O19 2.06 Å; hydrogen bond O17-H···O19 2.15 Å | 0.0 |
| 2 | C1-C2-C4-N5 156°; C2-C4-N5-C6 -60°; C4-N5-C6-C7 -163°; C15-C16-O17-H35 175°; C16-C18-O19-C20 126° | 7.7 |
| 3 | C1-C2-C4-N5 11°; C2-C4-N5-C6 61°; C4-N5-C6-C7 18°; C15-C16-O17-H35 168°; C16-C18-O19-C20 128°; hydrogen bond N5-H···O19 2.05 Å; hydrogen bond O17-H···O19 2.15 Å | 11.2 |
| 4 | C1-C2-C4-N5 9°; C2-C4-N5-C6 61°; C4-N5-C6-C7 22°; C15-C16-O17-H35 -174°; C16-C18-O19-C20 137° | 13.0 |

### C=C(C)[C@@]1(NC(C)=O)Sc2ccccc2[C@H](O)[C@@H]1OC

| conformer | shape | ΔE (kJ/mol) |
| --- | --- | --- |
| 1 | C1-C2-C4-N5 -156°; C2-C4-N5-C6 62°; C4-N5-C6-C7 168°; C15-C16-O17-H35 -177°; C16-C18-O19-C20 128°; hydrogen bond N5-H···O17 1.98 Å; hydrogen bond O17-H···O19 2.10 Å | 0.0 |
| 2 | C1-C2-C4-N5 25°; C2-C4-N5-C6 64°; C4-N5-C6-C7 170°; C15-C16-O17-H35 -177°; C16-C18-O19-C20 131°; hydrogen bond N5-H···O17 1.98 Å; hydrogen bond O17-H···O19 2.07 Å | 7.0 |
| 3 | C1-C2-C4-N5 11°; C2-C4-N5-C6 70°; C4-N5-C6-C7 165°; C15-C16-O17-H35 -86°; C16-C18-O19-C20 153°; hydrogen bond N5-H···O19 2.05 Å; hydrogen bond O17-H···O19 2.04 Å | 10.4 |
| 4 | C1-C2-C4-N5 -154°; C2-C4-N5-C6 63°; C4-N5-C6-C7 -3°; C15-C16-O17-H35 -176°; C16-C18-O19-C20 127°; hydrogen bond N5-H···O17 2.03 Å; hydrogen bond O17-H···O19 2.09 Å | 15.3 |